# Conformers, calculated (isolated molecules, atoms numbered as in the SMILES, hydrogens last, ±0.4 kJ/mol)

## CC(C)COP(=O)(O)O

| conformer | shape | relative energy (kJ/mol) |
| --- | --- | --- |
| 1 | C1-C2-C4-O5 -176°; C2-C4-O5-P6 -172°; C4-O5-P6-O7 52°; O5-P6-O8-H19 155°; O5-P6-O9-H20 -105° | 0.0 |
| 2 | C1-C2-C4-O5 63°; C2-C4-O5-P6 175°; C4-O5-P6-O7 -51°; O5-P6-O8-H19 -155°; O5-P6-O9-H20 107° | 0.8 |
| 3 | C1-C2-C4-O5 63°; C2-C4-O5-P6 -159°; C4-O5-P6-O7 54°; O5-P6-O8-H19 155°; O5-P6-O9-H20 -110° | 0.9 |
| 4 | C1-C2-C4-O5 178°; C2-C4-O5-P6 -93°; C4-O5-P6-O7 49°; O5-P6-O8-H19 157°; O5-P6-O9-H20 -106° | 1.0 |
| 5 | C1-C2-C4-O5 176°; C2-C4-O5-P6 -174°; C4-O5-P6-O7 -180°; O5-P6-O8-H19 -165°; O5-P6-O9-H20 107° | 3.7 |

## CN(C)COP(=O)(O)O

| conformer | shape | relative energy (kJ/mol) |
| --- | --- | --- |
| 1 | C1-N2-C4-O5 70°; N2-C4-O5-P6 71°; C4-O5-P6-O7 -177°; O5-P6-O8-H18 12°; O5-P6-O9-H19 104°; hydrogen bond O8-H···N2 1.76 Å | 0.0 |
| 2 | C1-N2-C4-O5 163°; N2-C4-O5-P6 -71°; C4-O5-P6-O7 -61°; O5-P6-O8-H18 -34°; O5-P6-O9-H19 112°; hydrogen bond O8-H···N2 1.86 Å | 0.5 |
| 3 | C1-N2-C4-O5 -63°; N2-C4-O5-P6 -124°; C4-O5-P6-O7 45°; O5-P6-O8-H18 -107°; O5-P6-O9-H19 160° | 4.5 |
| 4 | C1-N2-C4-O5 -65°; N2-C4-O5-P6 172°; C4-O5-P6-O7 180°; O5-P6-O8-H18 -109°; O5-P6-O9-H19 168° | 8.5 |

## COCOP(=O)(O)O

| conformer | shape | relative energy (kJ/mol) |
| --- | --- | --- |
| 1 | C1-O2-C3-O4 -71°; O2-C3-O4-P5 -71°; C3-O4-P5-O6 180°; O4-P5-O7-H14 -21°; O4-P5-O8-H15 -106°; hydrogen bond O7-H···O2 1.89 Å | 0.0 |
| 2 | C1-O2-C3-O4 -72°; O2-C3-O4-P5 -69°; C3-O4-P5-O6 -46°; O4-P5-O7-H14 -69°; O4-P5-O8-H15 -65° | 4.3 |
| 3 | C1-O2-C3-O4 69°; O2-C3-O4-P5 60°; C3-O4-P5-O6 129°; O4-P5-O7-H14 -143°; O4-P5-O8-H15 -48°; hydrogen bond O8-H···O2 2.06 Å | 4.4 |
| 4 | C1-O2-C3-O4 168°; O2-C3-O4-P5 -63°; C3-O4-P5-O6 -46°; O4-P5-O7-H14 109°; O4-P5-O8-H15 -46°; hydrogen bond O8-H···O2 2.12 Å | 4.9 |
| 5 | C1-O2-C3-O4 -68°; O2-C3-O4-P5 -177°; C3-O4-P5-O6 47°; O4-P5-O7-H14 157°; O4-P5-O8-H15 -99° | 6.1 |

## COP(=O)(O)O

| conformer | shape | relative energy (kJ/mol) |
| --- | --- | --- |
| 1 | C1-O2-P3-O4 51°; O2-P3-O5-H10 155°; O2-P3-O6-H11 -103° | 0.0 |
| 2 | C1-O2-P3-O4 180°; O2-P3-O5-H10 105°; O2-P3-O6-H11 -168° | 4.0 |